**Electron affinities of radicals, computed (gas phase, 298.15 K, ±2 kJ/mol)**

| radical | anion | electron affinity (kJ/mol) |
| --- | --- | --- |
| [CH2]C(=O)NC1CC(OC)CCC1=O | [CH2-]C(=O)NC1CC(OC)CCC1=O | 157.3 |
| COC1CCC(=O)[C](NC(C)=O)C1 | COC1CCC(=O)[C-](NC(C)=O)C1 | 173.7 |
| NCC=CC(=O)[CH]c1ccccc1 | NCC=CC(=O)[CH-]c1ccccc1 | 205.8 |
| COC1C[CH]C(=O)C(NC(C)=O)C1 | COC1C[CH-]C(=O)C(NC(C)=O)C1 | 210.9 |
| O=C1[CH]C(S)CN1CO | O=C1[CH-]C(S)CN1CO | 215.5 |
| [O]CN1CC(S)CC1=O | O=C1CC(S)CN1C[O-] | 254.8 |
| O=C1CC([S])CN1CO | O=C1CC([S-])CN1CO | 257.0 |
| COC1CCC(=O)C([N]C(C)=O)C1 | COC1CCC(=O)C([N-]C(C)=O)C1 | 285.2 |